Conformers, calculated (gas phase, atoms numbered as in the SMILES, hydrogens last, ±0.4 kJ/mol)

**C[C@@H](CC(F)(F)F)OC(=O)CC1CC1**

conformer	shape	ΔE (kJ/mol)
1	C1-C2-C3-C4 -167°; C2-C3-C4-F5 -63°; C1-C2-O8-C9 83°; C2-O8-C9-O10 1°; O8-C9-C11-C12 -165°	0.0
2	C1-C2-C3-C4 -168°; C2-C3-C4-F5 176°; C1-C2-O8-C9 87°; C2-O8-C9-O10 -2°; O8-C9-C11-C12 174°	0.2
3	C1-C2-C3-C4 -169°; C2-C3-C4-F5 -65°; C1-C2-O8-C9 82°; C2-O8-C9-O10 1°; O8-C9-C11-C12 94°	0.5
4	C1-C2-C3-C4 -65°; C2-C3-C4-F5 -170°; C1-C2-O8-C9 156°; C2-O8-C9-O10 1°; O8-C9-C11-C12 -171°	1.1
5	C1-C2-C3-C4 -64°; C2-C3-C4-F5 -49°; C1-C2-O8-C9 156°; C2-O8-C9-O10 2°; O8-C9-C11-C12 62°	1.5

**NC(=O)[C@@H](CO)CB(O)O**

conformer	shape	ΔE (kJ/mol)
1	H11-N1-C2-O3 3°; N1-C2-C4-C5 167°; C2-C4-C5-O6 -57°; C4-C5-O6-H16 68°; C2-C4-C7-B8 76°; hydrogen bond N1-H···O10 2.13 Å; hydrogen bond O6-H···O3 2.13 Å	0.0
2	H11-N1-C2-O3 1°; N1-C2-C4-C5 35°; C2-C4-C5-O6 -66°; C4-C5-O6-H16 -69°; C2-C4-C7-B8 51°; hydrogen bond N1-H···O6 2.01 Å	13.2
3	H11-N1-C2-O3 -174°; N1-C2-C4-C5 140°; C2-C4-C5-O6 175°; C4-C5-O6-H16 61°; C2-C4-C7-B8 174°	27.4
4	H11-N1-C2-O3 -6°; N1-C2-C4-C5 141°; C2-C4-C5-O6 178°; C4-C5-O6-H16 -144°; C2-C4-C7-B8 172°	28.2
5	H11-N1-C2-O3 -4°; N1-C2-C4-C5 81°; C2-C4-C5-O6 -176°; C4-C5-O6-H16 67°; C2-C4-C7-B8 -46°	32.2

**CP(C)[P@@H]Cc1ccc([N+](=O)[O-])cc1**

conformer	shape	ΔE (kJ/mol)
1	C1-P2-P4-C5 170°; P2-P4-C5-C6 49°; P4-C5-C6-C7 80°; C8-C9-N10-O11 180°	0.0
2	C1-P2-P4-C5 102°; P2-P4-C5-C6 -66°; P4-C5-C6-C7 103°; C8-C9-N10-O11 -3°	1.6
3	C1-P2-P4-C5 -170°; P2-P4-C5-C6 165°; P4-C5-C6-C7 83°; C8-C9-N10-O11 -179°	7.6
4	C1-P2-P4-C5 -79°; P2-P4-C5-C6 -83°; P4-C5-C6-C7 95°; C8-C9-N10-O11 180°	8.2
5	C1-P2-P4-C5 -28°; P2-P4-C5-C6 173°; P4-C5-C6-C7 81°; C8-C9-N10-O11 -180°	9.1

**O[C@@H](c1ccccc1)[C@]12CCC[C@H]1CCOC2**

conformer	shape	ΔE (kJ/mol)
1	H18-O1-C2-C3 -92°; O1-C2-C3-C4 37°; O1-C2-C9-C10 176°; C2 on C9 axial; C10 on C9 equatorial; C12 on C13 axial; hydrogen bond O1-H···O16 1.94 Å	0.0
2	H18-O1-C2-C3 62°; O1-C2-C3-C4 35°; O1-C2-C9-C10 -56°; C2 on C9 axial; C10 on C9 equatorial; C12 on C13 axial	2.7
3	H18-O1-C2-C3 53°; O1-C2-C3-C4 -143°; O1-C2-C9-C10 172°; C2 on C9 equatorial; C10 on C9 axial; C12 on C13 equatorial	4.5
4	H18-O1-C2-C3 48°; O1-C2-C3-C4 -138°; O1-C2-C9-C10 -63°; C2 on C9 equatorial; C10 on C9 axial; C12 on C13 equatorial	7.4
5	H18-O1-C2-C3 137°; O1-C2-C3-C4 -148°; O1-C2-C9-C10 -62°; C2 on C9 axial; C10 on C9 equatorial; C12 on C13 axial	8.9

**N#C[C@@](N)(C=O)CCc1ccccc1**

conformer	shape	ΔE (kJ/mol)
1	C2-C3-N4-H15 88°; C2-C3-C5-O6 -115°; C2-C3-C7-C8 65°; C3-C7-C8-C9 -179°; C7-C8-C9-C10 94°	0.0
2	C2-C3-N4-H15 170°; C2-C3-C5-O6 -158°; C2-C3-C7-C8 -45°; C3-C7-C8-C9 -57°; C7-C8-C9-C10 -66°	1.3
3	C2-C3-N4-H15 85°; C2-C3-C5-O6 -113°; C2-C3-C7-C8 79°; C3-C7-C8-C9 -60°; C7-C8-C9-C10 -67°	4.6
4	C2-C3-N4-H15 159°; C2-C3-C5-O6 -134°; C2-C3-C7-C8 175°; C3-C7-C8-C9 177°; C7-C8-C9-C10 83°	4.6
5	C2-C3-N4-H15 171°; C2-C3-C5-O6 -148°; C2-C3-C7-C8 -58°; C3-C7-C8-C9 177°; C7-C8-C9-C10 -86°	6.0

**CN[C@@H](O)Cc1cc2nn[nH]c2cn1**

conformer	shape	ΔE (kJ/mol)
1	C1-N2-C3-O4 58°; N2-C3-O4-H20 86°; N2-C3-C5-C6 -57°; C3-C5-C6-C7 119°; hydrogen bond O4-H···N14 2.04 Å	0.0
2	C1-N2-C3-O4 60°; N2-C3-O4-H20 165°; N2-C3-C5-C6 170°; C3-C5-C6-C7 -132°; hydrogen bond O4-H···N14 1.97 Å	1.2
3	C1-N2-C3-O4 79°; N2-C3-O4-H20 39°; N2-C3-C5-C6 73°; C3-C5-C6-C7 107°; hydrogen bond N2-H···N14 2.19 Å	5.3
4	C1-N2-C3-O4 167°; N2-C3-O4-H20 78°; N2-C3-C5-C6 -51°; C3-C5-C6-C7 124°; hydrogen bond O4-H···N14 2.00 Å	5.7
5	C1-N2-C3-O4 167°; N2-C3-O4-H20 -38°; N2-C3-C5-C6 -58°; C3-C5-C6-C7 -96°	8.6